## Electron affinities of radicals, computed (isolated molecules, 298.15 K, machine-learned potential, ±2 kJ/mol)

| radical | anion | electron affinity (kJ/mol) |
| --- | --- | --- |
| [NH]C(=O)c1ccc(CF)cc1 | [NH-]C(=O)c1ccc(CF)cc1 | 306.9 |